# Vibrations (calculated, gas phase, harmonic)

## COCC(=O)C(=O)C1CC1, C7H10O3

Vibrational wavenumbers, cm⁻¹: 33, 52, 77, 125, 139, 200, 243, 268, 294, 314, 406, 437, 513, 702, 714, 796, 827, 839, 863, 889, 952, 988, 1023, 1062, 1098, 1111, 1139, 1174, 1184, 1218, 1219, 1224, 1243, 1309, 1399, 1434, 1451, 1464, 1484, 1499, 1502, 1522, 1739, 1779, 3002, 3009, 3088, 3093, 3150, 3152, 3155, 3228, 3246, 3260
Zero-point energy: 102.0 kcal/mol
Entropy at 298.15 K (vibrations below 60 cm^-1 counted as 60): 428.6 J/(mol K)
Rotational constants (GHz): 3.684, 0.648, 0.599

## COCC(=O)C(=O)C=O, C5H6O4

Vibrational wavenumbers, cm⁻¹: 35, 68, 101, 112, 134, 164, 226, 278, 337, 405, 424, 535, 636, 668, 698, 982, 1009, 1014, 1118, 1176, 1187, 1232, 1236, 1277, 1361, 1387, 1473, 1493, 1503, 1516, 1760, 1776, 1797, 2990, 3003, 3012, 3062, 3077, 3154
Zero-point energy: 67.8 kcal/mol
Entropy at 298.15 K (vibrations below 60 cm^-1 counted as 60): 414.3 J/(mol K)
Rotational constants (GHz): 2.017, 1.381, 1.111

## COCC(=O)C(=O)CO, C5H8O4

Vibrational wavenumbers, cm⁻¹: 42, 61, 111, 125, 137, 200, 279, 299, 318, 341, 400, 437, 513, 576, 762, 848, 902, 931, 988, 1045, 1136, 1177, 1184, 1236, 1245, 1247, 1311, 1326, 1409, 1451, 1460, 1482, 1484, 1500, 1521, 1760, 1780, 2993, 3012, 3029, 3060, 3089, 3092, 3155, 3750
Zero-point energy: 83.2 kcal/mol
Entropy at 298.15 K (vibrations below 60 cm^-1 counted as 60): 416.8 J/(mol K)
Rotational constants (GHz): 4.389, 0.789, 0.703

## COCC(=O)C(=O)OC, C5H8O4

Vibrational wavenumbers, cm⁻¹: 32, 65, 129, 142, 142, 159, 201, 287, 318, 349, 421, 445, 508, 707, 772, 861, 940, 985, 1024, 1098, 1181, 1185, 1186, 1221, 1244, 1311, 1340, 1409, 1452, 1481, 1484, 1498, 1500, 1505, 1520, 1776, 1802, 2998, 3010, 3069, 3089, 3090, 3152, 3153, 3191
Zero-point energy: 83.5 kcal/mol
Entropy at 298.15 K (vibrations below 60 cm^-1 counted as 60): 416.0 J/(mol K)
Rotational constants (GHz): 4.435, 0.828, 0.736

## COCC(=O)C(=O)P(C)C, C6H11O3P

Vibrational wavenumbers, cm⁻¹: 34, 54, 72, 106, 138, 155, 157, 190, 198, 231, 246, 262, 307, 370, 410, 431, 565, 652, 686, 738, 777, 829, 852, 904, 915, 969, 979, 1014, 1166, 1183, 1212, 1242, 1308, 1318, 1333, 1402, 1451, 1465, 1466, 1477, 1484, 1484, 1499, 1522, 1695, 1774, 3000, 3011, 3040, 3042, 3087, 3091, 3123, 3131, 3145, 3152, 3158
Zero-point energy: 103.9 kcal/mol
Entropy at 298.15 K (vibrations below 60 cm^-1 counted as 60): 472.2 J/(mol K)
Rotational constants (GHz): 2.526, 0.585, 0.518

## COCC(=O)C(=O)c1ccc([N+](=O)[O-])cc1, C10H9NO5

Vibrational wavenumbers, cm⁻¹: 20, 33, 50, 53, 75, 106, 138, 170, 203, 220, 242, 291, 309, 359, 364, 415, 440, 465, 507, 527, 601, 637, 670, 706, 718, 777, 801, 856, 861, 880, 897, 968, 995, 1009, 1024, 1034, 1117, 1123, 1133, 1179, 1186, 1199, 1243, 1305, 1311, 1327, 1346, 1385, 1402, 1437, 1455, 1485, 1500, 1521, 1529, 1589, 1646, 1652, 1722, 1778, 3010, 3013, 3072, 3093, 3153, 3212, 3230, 3238, 3242
Zero-point energy: 114.7 kcal/mol
Entropy at 298.15 K (vibrations below 60 cm^-1 counted as 60): 518.6 J/(mol K)
Rotational constants (GHz): 1.719, 0.206, 0.189